Computed enthalpies of homolysis (isolated molecules, 298.15 K, some bonds left out, machine-learned potential, ±0.6 kcal/mol)

C=CC=CN(C)CC(C)=O:

bond: radicals formed | enthalpy of homolysis (kcal/mol)
C-C: vinyl radical, [CH]=C + [CH]=CN(C)CC(C)=O | 118.1
C-H: [CH]=CC=CN(C)CC(C)=O + hydrogen atom, [H] | 112.1
C-H: C=C[C]=CN(C)CC(C)=O + hydrogen atom, [H] | 110.9
C-H: C=CC=[C]N(C)CC(C)=O + hydrogen atom, [H] | 107.7
C-H: C=[C]C=CN(C)CC(C)=O + hydrogen atom, [H] | 102.0
C-N: [CH]=CC=C + C[N]CC(C)=O | 96.9
C-H: [CH2]C(=O)CN(C)C=CC=C + hydrogen atom, [H] | 95.8
C-H: [CH2]N(C=CC=C)CC(C)=O + hydrogen atom, [H] | 90.2
C-C: C=CC=CN(C)C[C]=O + methyl radical, [CH3] | 83.5
C-H: C=CC=CN(C)[CH]C(C)=O + hydrogen atom, [H] | 82.3
C-C: [CH2]N(C)C=CC=C + acetyl radical, C[C]=O | 72.6
C-N: C=CC=C[N]CC(C)=O + methyl radical, [CH3] | 62.3
C-N: C=CC=C[N]C + [CH2]C(C)=O | 56.8

C=CCC1CCC=CC1OC(C)=O:

C-H: [CH]=CCC1CCC=CC1OC(C)=O + hydrogen atom, [H] | 111.3
C-H: C=CCC1CCC=[C]C1OC(C)=O + hydrogen atom, [H] | 111.2
C-H: C=CCC1CC[C]=CC1OC(C)=O + hydrogen atom, [H] | 109.3
C-H: C=[C]CC1CCC=CC1OC(C)=O + hydrogen atom, [H] | 107.7
C-C: vinyl radical, [CH]=C + [CH2]C1CCC=CC1OC(C)=O | 101.5
C-O: C=CCC1CCC=CC1[O] + acetyl radical, C[C]=O | 100.2
C-H: C=CCC1[CH]CC=CC1OC(C)=O + hydrogen atom, [H] | 99.1
C-H: [CH2]C(=O)OC1C=CCCC1CC=C + hydrogen atom, [H] | 99.0
C-H: C=CC[C]1CCC=CC1OC(C)=O + hydrogen atom, [H] | 97.9
C-C: C=CCC1CCC=CC1O[C]=O + methyl radical, [CH3] | 93.3
C-H: C=CCC1CCC=C[C]1OC(C)=O + hydrogen atom, [H] | 86.9
C-H: C=C[CH]C1CCC=CC1OC(C)=O + hydrogen atom, [H] | 85.6
C-H: C=CCC1C[CH]C=CC1OC(C)=O + hydrogen atom, [H] | 83.9
C-C: allyl radical, [CH2]C=C + CC(=O)OC1[CH]CCC=C1 | 75.6
C-O: C=CCC1[CH]C=CCC1 + CC([O])=O | 75.0

NC(=O)CNC(=O)OCO:

N-H: [NH]C(=O)CNC(=O)OCO + hydrogen atom, [H] | 113.3
N-H: NC(=O)C[N]C(=O)OCO + hydrogen atom, [H] | 108.6
O-H: NC(=O)CNC(=O)OC[O] + hydrogen atom, [H] | 107.5
C-N: [NH]CC(N)=O + O=[C]OCO | 102.0
C-O: [CH2]OC(=O)NCC(N)=O + hydroxyl radical, [OH] | 101.2
C-N: amino radical, [NH2] + O=[C]CNC(=O)OCO | 100.7
C-O: NC(=O)CN[C]=O + [O]CO | 99.4
C-H: NC(=O)CNC(=O)O[CH]O + hydrogen atom, [H] | 98.1
C-N: [CH2]C(N)=O + [NH]C(=O)OCO | 94.7
C-O: NC(=O)CNC([O])=O + [CH2]O | 94.1
C-H: NC(=O)[CH]NC(=O)OCO + hydrogen atom, [H] | 85.0
C-C: N[C]=O + [CH2]NC(=O)OCO | 81.9

CC(=O)NCNOC(C)=O:

N-H: CC(=O)[N]CNOC(C)=O + hydrogen atom, [H] | 109.1
C-H: [CH2]C(=O)ONCNC(C)=O + hydrogen atom, [H] | 99.1
C-H: [CH2]C(=O)NCNOC(C)=O + hydrogen atom, [H] | 98.5
C-N: acetyl radical, C[C]=O + CC(=O)ONC[NH] | 97.6
C-N: CC([NH])=O + [CH2]NOC(C)=O | 94.6
C-C: CC(=O)NCNO[C]=O + methyl radical, [CH3] | 94.4
N-H: CC(=O)NC[N]OC(C)=O + hydrogen atom, [H] | 91.0
C-C: methyl radical, [CH3] + CC(=O)ONCN[C]=O | 89.2
C-N: [CH2]NC(C)=O + CC(=O)O[NH] | 71.7
C-O: CC(=O)NCN[O] + acetyl radical, C[C]=O | 69.7
N-O: CC(=O)NC[NH] + CC([O])=O | 57.9

CC(=O)OCC(C)OC(=O)COc1ccccc1:

C-H: CC(=O)OCC(C)OC(=O)COc1c[c]ccc1 + hydrogen atom, [H] | 113.2
C-H: CC(=O)OCC(C)OC(=O)COc1cc[c]cc1 + hydrogen atom, [H] | 113.1
C-H: CC(=O)OCC(C)OC(=O)COc1[c]cccc1 + hydrogen atom, [H] | 112.5
C-H: [CH2]C(COC(C)=O)OC(=O)COc1ccccc1 + hydrogen atom, [H] | 103.7
C-O: CC(=O)OCC(C)[O] + O=[C]COc1ccccc1 | 103.2
C-O: CC(=O)OCC(C)OC(=O)C[O] + phenyl radical, [c]1ccccc1 | 103.1
C-O: acetyl radical, C[C]=O + CC(C[O])OC(=O)COc1ccccc1 | 101.9
C-H: [CH2]C(=O)OCC(C)OC(=O)COc1ccccc1 + hydrogen atom, [H] | 99.7
C-H: C[C](COC(C)=O)OC(=O)COc1ccccc1 + hydrogen atom, [H] | 99.5
C-H: CC(=O)O[CH]C(C)OC(=O)COc1ccccc1 + hydrogen atom, [H] | 97.7
C-C: methyl radical, [CH3] + CC(CO[C]=O)OC(=O)COc1ccccc1 | 95.7
C-O: C[CH]COC(C)=O + [O]C(=O)COc1ccccc1 | 94.1
C-H: CC(=O)OCC(C)OC(=O)[CH]Oc1ccccc1 + hydrogen atom, [H] | 91.6
C-C: CC(=O)OC[CH]OC(=O)COc1ccccc1 + methyl radical, [CH3] | 91.1
C-O: CC([O])=O + [CH2]C(C)OC(=O)COc1ccccc1 | 91.0
C-C: [CH2]OC(C)=O + C[CH]OC(=O)COc1ccccc1 | 90.5
C-C: CC(=O)OCC(C)O[C]=O + [CH2]Oc1ccccc1 | 89.0
C-O: [CH2]C(=O)OC(C)COC(C)=O + phenoxy radical, [O]c1ccccc1 | 61.0

NS(=O)(=O)C(=NOC(O)(B(O)O)c1ccn[nH]1)c1ccccn1:

B-O: NS(=O)(=O)C(=NOC(O)([B]O)c1ccn[nH]1)c1ccccn1 + hydroxyl radical, [OH] | 153.5
C-H: NS(=O)(=O)C(=NOC(O)(B(O)O)c1[c]cn[nH]1)c1ccccn1 + hydrogen atom, [H] | 120.8
O-H: NS(=O)(=O)C(=NOC(O)(B([O])O)c1ccn[nH]1)c1ccccn1 + hydrogen atom, [H] | 118.2
C-H: NS(=O)(=O)C(=NOC(O)(B(O)O)c1c[c]n[nH]1)c1ccccn1 + hydrogen atom, [H] | 117.5
C-H: NS(=O)(=O)C(=NOC(O)(B(O)O)c1ccn[nH]1)c1cc[c]cn1 + hydrogen atom, [H] | 114.0
C-H: NS(=O)(=O)C(=NOC(O)(B(O)O)c1ccn[nH]1)c1[c]cccn1 + hydrogen atom, [H] | 113.6
C-H: NS(=O)(=O)C(=NOC(O)(B(O)O)c1ccn[nH]1)c1c[c]ccn1 + hydrogen atom, [H] | 112.6
N-H: NS(=O)(=O)C(=NOC(O)(B(O)O)C1=CC=N[N]1)c1ccccn1 + hydrogen atom, [H] | 108.6
N-H: [NH]S(=O)(=O)C(=NOC(O)(B(O)O)c1ccn[nH]1)c1ccccn1 + hydrogen atom, [H] | 108.2
C-H: NS(=O)(=O)C(=NOC(O)(B(O)O)c1ccn[nH]1)c1ccc[c]n1 + hydrogen atom, [H] | 108.0
C-C: NS(=O)(=O)[C]=NOC(O)(B(O)O)c1ccn[nH]1 + [c]1ccccn1 | 107.0
O-H: NS(=O)(=O)C(=NOC([O])(B(O)O)c1ccn[nH]1)c1ccccn1 + hydrogen atom, [H] | 101.4
C-C: NS(=O)(=O)C(=NO[C](O)B(O)O)c1ccccn1 + [c]1ccn[nH]1 | 97.8
C-B: NS(=O)(=O)C(=NO[C](O)c1ccn[nH]1)c1ccccn1 + O[B]O | 92.3
C-O: NS(=O)(=O)C(=NO[C](B(O)O)c1ccn[nH]1)c1ccccn1 + hydroxyl radical, [OH] | 80.2
N-S: amino radical, [NH2] + O=[S](=O)C(=NOC(O)(B(O)O)c1ccn[nH]1)c1ccccn1 | 76.2
C-S: N[S](=O)=O + OB(O)C(O)(ON=[C]c1ccccn1)c1ccn[nH]1 | 72.7
N-O: [N]=C(c1ccccn1)S(N)(=O)=O + [O]C(O)(B(O)O)c1ccn[nH]1 | 45.5
C-O: NS(=O)(=O)C(=N[O])c1ccccn1 + OB(O)[C](O)c1ccn[nH]1 | 44.4

C=Cc1cccc2ccc(C(=O)OC)cc12:

C-C: vinyl radical, [CH]=C + COC(=O)c1ccc2ccc[c]c2c1 | 115.1
C-H: C=Cc1cccc2c[c]c(C(=O)OC)cc12 + hydrogen atom, [H] | 114.0
C-H: C=Cc1cc[c]c2ccc(C(=O)OC)cc12 + hydrogen atom, [H] | 113.4
C-H: C=Cc1cccc2[c]cc(C(=O)OC)cc12 + hydrogen atom, [H] | 113.2
C-H: C=Cc1[c]ccc2ccc(C(=O)OC)cc12 + hydrogen atom, [H] | 112.8
C-H: C=Cc1c[c]cc2ccc(C(=O)OC)cc12 + hydrogen atom, [H] | 112.7
C-H: C=Cc1cccc2ccc(C(=O)OC)[c]c12 + hydrogen atom, [H] | 112.6
C-H: [CH]=Cc1cccc2ccc(C(=O)OC)cc12 + hydrogen atom, [H] | 111.5
C-C: C=Cc1cccc2cc[c]cc12 + CO[C]=O | 108.1
C-O: C=Cc1cccc2ccc([C]=O)cc12 + methoxy radical, C[O] | 100.2
C-H: [CH2]OC(=O)c1ccc2cccc(C=C)c2c1 + hydrogen atom, [H] | 99.1
C-H: C=[C]c1cccc2ccc(C(=O)OC)cc12 + hydrogen atom, [H] | 99.0
C-O: C=Cc1cccc2ccc(C([O])=O)cc12 + methyl radical, [CH3] | 87.5